Computed bond lengths and angles (isolated molecules, atoms numbered as in the SMILES, hydrogens last):

**NC(=O)c1cccc(S(N)(=O)=O)c1**

| bond | length (Å) |
| --- | --- |
| N1-C2 | 1.363 |
| C2=O3 | 1.216 |
| C2-C4 | 1.498 |
| C4:C5 | 1.394 |
| C5:C6 | 1.388 |
| C6:C7 | 1.391 |
| C7:C8 | 1.390 |
| C8-S9 | 1.767 |
| S9-N10 | 1.634 |
| S9=O11 | 1.423 |
| S9=O12 | 1.425 |
| C8:C13 | 1.390 |
| C13:C4 | 1.392 |

| angle | value (degrees) |
| --- | --- |
| N1-C2-O3 | 122.5 |
| N1-C2-C4 | 116.0 |
| O3-C2-C4 | 121.4 |
| C2-C4-C5 | 117.7 |
| C2-C4-C13 | 122.6 |
| C5-C4-C13 | 119.7 |
| C4-C5-C6 | 120.4 |
| C5-C6-C7 | 120.2 |
| C6-C7-C8 | 119.0 |
| C7-C8-S9 | 119.7 |
| C7-C8-C13 | 121.3 |
| S9-C8-C13 | 119.0 |
| C8-S9-N10 | 106.8 |
| C8-S9-O11 | 107.3 |

**C[C@H](CBr)[C@H](O)c1c(N)nnc2c1CCCC2**

| bond | length (Å) |
| --- | --- |
| C1-C2 | 1.527 |
| C2-C3 | 1.518 |
| C3-Br4 | 1.952 |
| C2-C5 | 1.531 |
| C5-O6 | 1.432 |
| C5-C7 | 1.515 |
| C7:C8 | 1.414 |
| C8-N9 | 1.376 |
| C8:N10 | 1.335 |
| N10:N11 | 1.323 |
| N11:C12 | 1.328 |
| C12:C13 | 1.408 |
| C13-C14 | 1.513 |
| C14-C15 | 1.524 |
| C15-C16 | 1.520 |
| C16-C17 | 1.520 |
| C13:C7 | 1.390 |
| C17-C12 | 1.506 |

| angle | value (degrees) |
| --- | --- |
| C1-C2-C3 | 108.5 |
| C1-C2-C5 | 113.2 |
| C3-C2-C5 | 111.0 |
| C2-C3-Br4 | 112.6 |
| C2-C5-O6 | 107.9 |
| C2-C5-C7 | 112.6 |
| O6-C5-C7 | 113.6 |
| C5-C7-C8 | 123.5 |
| C5-C7-C13 | 120.0 |
| C8-C7-C13 | 116.4 |
| C7-C8-N9 | 123.1 |
| C7-C8-N10 | 122.7 |
| N9-C8-N10 | 114.2 |
| C8-N10-N11 | 120.3 |

**C=C[C@]1(Cc2nnns2)S[C@](F)(NCOCC)C[C@H]1S(C)(=O)=O**

| bond | length (Å) |
| --- | --- |
| C1=C2 | 1.331 |
| C2-C3 | 1.509 |
| C3-C4 | 1.547 |
| C4-C5 | 1.493 |
| C5:N6 | 1.312 |
| N6:N7 | 1.355 |
| N7:N8 | 1.277 |
| N8:S9 | 1.679 |
| C3-S10 | 1.843 |
| S10-C11 | 1.821 |
| C11-F12 | 1.389 |
| C11-N13 | 1.429 |
| N13-C14 | 1.433 |
| C14-O15 | 1.409 |
| O15-C16 | 1.417 |
| C16-C17 | 1.508 |
| C11-C18 | 1.518 |
| C18-C19 | 1.518 |
| C19-S20 | 1.798 |
| S20-C21 | 1.767 |
| S20=O22 | 1.434 |
| S20=O23 | 1.435 |
| C19-C3 | 1.552 |
| S9:C5 | 1.700 |

| angle | value (degrees) |
| --- | --- |
| C1-C2-C3 | 126.7 |
| C2-C3-C4 | 108.9 |
| C2-C3-S10 | 111.6 |
| C2-C3-C19 | 111.8 |
| C4-C3-S10 | 110.1 |
| C4-C3-C19 | 112.0 |
| S10-C3-C19 | 102.4 |
| C3-C4-C5 | 112.7 |
| C4-C5-N6 | 121.6 |
| C4-C5-S9 | 127.3 |
| N6-C5-S9 | 111.1 |
| C5-N6-N7 | 111.7 |
| N6-N7-N8 | 115.9 |
| N7-N8-S9 | 111.0 |

**C=C[C@]1(Cc2nnns2)S[C@@](F)(NCOCC)C[C@H]1S(C)(=O)=O**

| bond | length (Å) |
| --- | --- |
| C1=C2 | 1.331 |
| C2-C3 | 1.507 |
| C3-C4 | 1.537 |
| C4-C5 | 1.495 |
| C5:N6 | 1.312 |
| N6:N7 | 1.356 |
| N7:N8 | 1.277 |
| N8:S9 | 1.678 |
| C3-S10 | 1.854 |
| S10-C11 | 1.830 |
| C11-F12 | 1.401 |
| C11-N13 | 1.412 |
| N13-C14 | 1.441 |
| C14-O15 | 1.405 |
| O15-C16 | 1.422 |
| C16-C17 | 1.508 |
| C11-C18 | 1.514 |
| C18-C19 | 1.521 |
| C19-S20 | 1.799 |
| S20-C21 | 1.767 |
| S20=O22 | 1.434 |
| S20=O23 | 1.434 |
| C19-C3 | 1.555 |
| S9:C5 | 1.703 |

| angle | value (degrees) |
| --- | --- |
| C1-C2-C3 | 126.3 |
| C2-C3-C4 | 114.2 |
| C2-C3-S10 | 108.4 |
| C2-C3-C19 | 109.9 |
| C4-C3-S10 | 108.2 |
| C4-C3-C19 | 112.5 |
| S10-C3-C19 | 103.0 |
| C3-C4-C5 | 114.2 |
| C4-C5-N6 | 121.0 |
| C4-C5-S9 | 128.2 |
| N6-C5-S9 | 110.8 |
| C5-N6-N7 | 111.9 |
| N6-N7-N8 | 115.7 |
| N7-N8-S9 | 111.0 |

**C=C[C@]1(Cc2nnns2)S[C@@](F)(NCOCC)C[C@@H]1S(C)(=O)=O**

| bond | length (Å) |
| --- | --- |
| C1=C2 | 1.330 |
| C2-C3 | 1.511 |
| C3-C4 | 1.546 |
| C4-C5 | 1.494 |
| C5:N6 | 1.315 |
| N6:N7 | 1.355 |
| N7:N8 | 1.279 |
| N8:S9 | 1.674 |
| C3-S10 | 1.841 |
| S10-C11 | 1.832 |
| C11-F12 | 1.400 |
| C11-N13 | 1.408 |
| N13-C14 | 1.438 |
| C14-O15 | 1.403 |
| O15-C16 | 1.417 |
| C16-C17 | 1.509 |
| C11-C18 | 1.515 |
| C18-C19 | 1.523 |
| C19-S20 | 1.802 |
| S20-C21 | 1.764 |
| S20=O22 | 1.434 |
| S20=O23 | 1.434 |
| C19-C3 | 1.549 |
| S9:C5 | 1.694 |

| angle | value (degrees) |
| --- | --- |
| C1-C2-C3 | 127.0 |
| C2-C3-C4 | 107.7 |
| C2-C3-S10 | 111.8 |
| C2-C3-C19 | 113.2 |
| C4-C3-S10 | 107.3 |
| C4-C3-C19 | 113.6 |
| S10-C3-C19 | 103.1 |
| C3-C4-C5 | 115.3 |
| C4-C5-N6 | 121.5 |
| C4-C5-S9 | 127.4 |
| N6-C5-S9 | 111.1 |
| C5-N6-N7 | 111.6 |
| N6-N7-N8 | 115.5 |
| N7-N8-S9 | 111.2 |